## Isomers of C12H24N4O2S (calculated, isolated molecules, 298.15 K, machine-learned potential, ±0.8 kcal/mol)

{"isomer": "CN(C)[C@]12CNCC[C@H]1[C@@](NN)(C(=O)O)C[C@@H](S)C2", "enthalpy_above_the_lowest_of_these_kcal_per_mol": 0.0}
{"isomer": "CCO[C@]1(C(N)=O)CNC[C@H]2[C@@H](CSC[C@H]2NN)C1", "enthalpy_above_the_lowest_of_these_kcal_per_mol": 1.0}
{"isomer": "NS(=O)(=O)[C@H]1CCCCC[C@H]1/N=N/[C@H]1CCCCN1", "enthalpy_above_the_lowest_of_these_kcal_per_mol": 4.3}
{"isomer": "OCN1CC[C@H]2N[C@H](NO)CCNC[C@H]2[C@@H]2SC[C@@H]21", "enthalpy_above_the_lowest_of_these_kcal_per_mol": 48.6}